Conformers, calculated (gas phase, atoms numbered as in the SMILES, hydrogens last, from a machine-learned potential, ±0.1 kcal/mol)

CCO/C(=C/c1ncnc(NC)n1)S(N)(=O)=O:

conformer: shape | ΔE (kcal/mol)
1: C1-C2-O3-C4 176°; C2-O3-C4-C5 4°; C4-C5-C6-N7 33°; N9-C10-N11-C12 -3°; O3-C4-S14-N15 106°; hydrogen bond N15-H···N7 2.10 Å | 0.00
2: C1-C2-O3-C4 58°; C2-O3-C4-C5 -115°; C4-C5-C6-N7 -155°; N9-C10-N11-C12 5°; O3-C4-S14-N15 111°; hydrogen bond N15-H···N13 1.99 Å | 0.85
3: C1-C2-O3-C4 178°; C2-O3-C4-C5 2°; C4-C5-C6-N7 -162°; N9-C10-N11-C12 7°; O3-C4-S14-N15 113°; hydrogen bond N15-H···N13 2.11 Å | 1.07
4: C1-C2-O3-C4 141°; C2-O3-C4-C5 -121°; C4-C5-C6-N7 -158°; N9-C10-N11-C12 6°; O3-C4-S14-N15 112°; hydrogen bond N15-H···N13 1.99 Å | 1.16

CCO/C(=C\c1ncnc(NC)n1)S(N)(=O)=O:

1: C1-C2-O3-C4 -175°; C2-O3-C4-C5 82°; C4-C5-C6-N7 175°; N9-C10-N11-C12 -1°; O3-C4-S14-N15 -57° | 0.00
2: C1-C2-O3-C4 -169°; C2-O3-C4-C5 87°; C4-C5-C6-N7 -19°; N9-C10-N11-C12 180°; O3-C4-S14-N15 -62° | 0.47
3: C1-C2-O3-C4 -172°; C2-O3-C4-C5 86°; C4-C5-C6-N7 -15°; N9-C10-N11-C12 -1°; O3-C4-S14-N15 -61° | 0.55
4: C1-C2-O3-C4 -173°; C2-O3-C4-C5 84°; C4-C5-C6-N7 170°; N9-C10-N11-C12 0°; O3-C4-S14-N15 -61° | 0.89
5: C1-C2-O3-C4 -169°; C2-O3-C4-C5 127°; C4-C5-C6-N7 159°; N9-C10-N11-C12 -3°; O3-C4-S14-N15 83° | 3.85

CCOCOc1cc(F)c([C@@H](N)OC(C)C)c(/C=N/O)n1:

1: C1-C2-O3-C4 -93°; C2-O3-C4-O5 69°; O3-C4-O5-C6 75°; C4-O5-C6-C7 -171°; C8-C10-C11-N12 103°; hydrogen bond N12-H···N19 2.17 Å | 0.00
2: C1-C2-O3-C4 99°; C2-O3-C4-O5 -73°; O3-C4-O5-C6 -180°; C4-O5-C6-C7 -180°; C8-C10-C11-N12 107° | 0.78
3: C1-C2-O3-C4 83°; C2-O3-C4-O5 74°; O3-C4-O5-C6 -177°; C4-O5-C6-C7 177°; C8-C10-C11-N12 -59° | 0.94
4: C1-C2-O3-C4 -173°; C2-O3-C4-O5 -75°; O3-C4-O5-C6 100°; C4-O5-C6-C7 -175°; C8-C10-C11-N12 -51° | 1.10
5: C1-C2-O3-C4 -83°; C2-O3-C4-O5 -71°; O3-C4-O5-C6 -78°; C4-O5-C6-C7 172°; C8-C10-C11-N12 100°; hydrogen bond N12-H···N19 2.22 Å | 1.40

C=C[C@@H](O)/C=C/C(=O)c1ccncc1:

1: C1-C2-C3-O4 120°; C2-C3-O4-H19 -52°; C2-C3-C5-C6 -118°; C5-C6-C7-O8 -8°; C6-C7-C9-C10 -17° | 0.00
2: C1-C2-C3-O4 -7°; C2-C3-O4-H19 -59°; C2-C3-C5-C6 -124°; C5-C6-C7-O8 10°; C6-C7-C9-C10 16° | 0.70
3: C1-C2-C3-O4 9°; C2-C3-O4-H19 52°; C2-C3-C5-C6 -131°; C5-C6-C7-O8 6°; C6-C7-C9-C10 16° | 1.12
4: C1-C2-C3-O4 122°; C2-C3-O4-H19 -54°; C2-C3-C5-C6 -119°; C5-C6-C7-O8 156°; C6-C7-C9-C10 -39° | 1.15
5: C1-C2-C3-O4 2°; C2-C3-O4-H19 -170°; C2-C3-C5-C6 -113°; C5-C6-C7-O8 14°; C6-C7-C9-C10 17° | 1.28

C=C[C@@H](O)/C=C\C(=O)c1ccncc1:

1: C1-C2-C3-O4 3°; C2-C3-O4-H19 -168°; C2-C3-C5-C6 163°; C5-C6-C7-O8 24°; C6-C7-C9-C10 19°; hydrogen bond O4-H···O8 1.98 Å | 0.00
2: C1-C2-C3-O4 129°; C2-C3-O4-H19 -170°; C2-C3-C5-C6 162°; C5-C6-C7-O8 26°; C6-C7-C9-C10 -165°; hydrogen bond O4-H···O8 2.04 Å | 0.30
3: C1-C2-C3-O4 -11°; C2-C3-O4-H19 -59°; C2-C3-C5-C6 89°; C5-C6-C7-O8 -21°; C6-C7-C9-C10 163° | 0.31
4: C1-C2-C3-O4 -149°; C2-C3-O4-H19 -165°; C2-C3-C5-C6 161°; C5-C6-C7-O8 26°; C6-C7-C9-C10 -162°; hydrogen bond O4-H···O8 2.05 Å | 0.71
5: C1-C2-C3-O4 -10°; C2-C3-O4-H19 -60°; C2-C3-C5-C6 82°; C5-C6-C7-O8 -9°; C6-C7-C9-C10 -162° | 0.79

O=C([C@@H]1C[C@@H]2NCO[C@@H]2C1)n1cncn1:

1: O1-C2-C3-C4 2°; O1-C2-N11-C12 6°; hydrogen bond N6-H···O1 2.17 Å | 0.00
2: O1-C2-C3-C4 19°; O1-C2-N11-C12 1° | 3.31